# Proton affinities, computed (isolated molecules, 298.15 K, machine-learned potential, ±0.02 eV)

## COOC(=O)CC1CC1

ion formed: atom; proton affinity (eV)
COOC(=[OH+])CC1CC1: O; 8.724

## CP(C)c1ccc(CC(=O)O)[nH]1

C[PH+](C)c1ccc(CC(=O)O)[nH]1: P; 10.126
CP(C)c1ccc(CC(O)=[OH+])[nH]1: O; 8.640

## BrCn1nncc1CSc1cnsc1

BrCn1n[nH+]cc1CSc1cnsc1: N; 9.431
BrCn1nncc1CSc1c[nH+]sc1: N; 9.096
BrCn1[nH+]ncc1CSc1cnsc1: N; 8.959
BrCn1nncc1C[SH+]c1cnsc1: S; 8.317

## O=Cc1ccc(C(F)(F)F)cc1

[OH+]=Cc1ccc(C(F)(F)F)cc1: O; 8.328

## N#Cc1ccc(-n2cccc2)cc1

[NH+]#Cc1ccc(-n2cccc2)cc1: N; 8.571

## Cc1ccc(C2CCOC2=O)cc1

Cc1ccc(C2CCOC2=[OH+])cc1: O; 8.970